## Effects of one substituent (calculated, isolated molecules, 298.15 K, machine-learned potential, ±3 kJ/mol)

### Bond dissociation enthalpy

substituent: molecule; product; bond dissociation enthalpy (kJ/mol)
- carbamoyl: NC(=O)c1cnccn1; NC(=O)c1cnc[c]n1 + [H]; 453
- acetamido: CC(=O)Nc1cnccn1; CC(=O)Nc1cnc[c]n1 + [H]; 452
- dimethylamino: CN(C)c1cnccn1; CN(C)c1cnc[c]n1 + [H]; 447
- mercapto: Sc1cnccn1; Sc1cnc[c]n1 + [H]; 452
- formyl: O=Cc1cnccn1; O=Cc1cnc[c]n1 + [H]; 453
- methylsulfonyl: CS(=O)(=O)c1cnccn1; CS(=O)(=O)c1cnc[c]n1 + [H]; 455
- cyano: N#Cc1cnccn1; N#Cc1cnc[c]n1 + [H]; 454
- chloro: Clc1cnccn1; Clc1cnc[c]n1 + [H]; 454
- bromo: Brc1cnccn1; Brc1cnc[c]n1 + [H]; 454
- hydroxymethyl: OCc1cnccn1; OCc1cnc[c]n1 + [H]; 455
- carboxy: O=C(O)c1cnccn1; O=C(O)c1cnc[c]n1 + [H]; 457
- nitro: O=[N+]([O-])c1cnccn1; O=[N+]([O-])c1cnc[c]n1 + [H]; 457

### Deprotonation enthalpy

substituent: molecule; product; deprotonation enthalpy (kJ/mol)
- cyclobutyl: O=C(Nc1ccc(Cl)cc1)NC1CCC1; O=C([N-]c1ccc(Cl)cc1)NC1CCC1; 1428
- methoxymethyl: COCNC(=O)Nc1ccc(Cl)cc1; COCNC(=O)[N-]c1ccc(Cl)cc1; 1419
- H: NC(=O)Nc1ccc(Cl)cc1; NC(=O)[N-]c1ccc(Cl)cc1; 1430
- fluoromethyl: O=C(NCF)Nc1ccc(Cl)cc1; O=C([N-]c1ccc(Cl)cc1)NCF; 1404
- dimethylamino: CN(C)NC(=O)Nc1ccc(Cl)cc1; CN(C)NC(=O)[N-]c1ccc(Cl)cc1; 1442
- bromo: O=C(NBr)Nc1ccc(Cl)cc1; O=C([N-]c1ccc(Cl)cc1)NBr; 1400

### Loss of hydrogen from the alcohol

substituent: molecule; product; reaction enthalpy (kJ/mol)
- 2-oxopropyl: CC(=O)CCC(O)[Si](C)(C)C; CC(=O)CCC(=O)[Si](C)(C)C + [H][H]; 66
- cyanomethyl: C[Si](C)(C)C(O)CCC#N; C[Si](C)(C)C(=O)CCC#N + [H][H]; 72
- 2-thienyl: C[Si](C)(C)C(O)Cc1cccs1; C[Si](C)(C)C(=O)Cc1cccs1 + [H][H]; 75
- 4-(trifluoromethyl)phenyl: C[Si](C)(C)C(O)Cc1ccc(C(F)(F)F)cc1; C[Si](C)(C)C(=O)Cc1ccc(C(F)(F)F)cc1 + [H][H]; 74
- allyl: C=CCCC(O)[Si](C)(C)C; C=CCCC(=O)[Si](C)(C)C + [H][H]; 68
- methylthio: CSCC(O)[Si](C)(C)C; CSCC(=O)[Si](C)(C)C + [H][H]; 72
- 4-cyanophenyl: C[Si](C)(C)C(O)Cc1ccc(C#N)cc1; C[Si](C)(C)C(=O)Cc1ccc(C#N)cc1 + [H][H]; 74
- H: CC(O)[Si](C)(C)C; CC(=O)[Si](C)(C)C + [H][H]; 69
- amino: C[Si](C)(C)C(O)CN; C[Si](C)(C)C(=O)CN + [H][H]; 79
- methoxycarbonyl: COC(=O)CC(O)[Si](C)(C)C; COC(=O)CC(=O)[Si](C)(C)C + [H][H]; 84
- ethyl: CCCC(O)[Si](C)(C)C; CCCC(=O)[Si](C)(C)C + [H][H]; 69
- propynyl: CC#CCC(O)[Si](C)(C)C; CC#CCC(=O)[Si](C)(C)C + [H][H]; 76